Bond dissociation enthalpy by substituent (computed, isolated molecules, 298.15 K, from a machine-learned potential, ±0.5 kcal/mol)

substituent	molecule	product	bond dissociation enthalpy (kcal/mol)
cyclopropyl	NCC(=O)SCC1CC1	NCC(=O)[S] + [CH2]C1CC1	74.1
methylsulfinyl	CS(=O)CSC(=O)CN	[CH2]S(C)=O + NCC(=O)[S]	75.0
dihydroxyboryl	NCC(=O)SCB(O)O	NCC(=O)[S] + [CH2]B(O)O	74.3
4-aminophenyl	NCC(=O)SCc1ccc(N)cc1	NCC(=O)[S] + [CH2]c1ccc(N)cc1	63.9
methoxy	COCSC(=O)CN	[CH2]OC + NCC(=O)[S]	73.2

substituent	molecule	product	bond dissociation enthalpy (kcal/mol)
nitro	O=CCNC[N+](=O)[O-]	[NH]CC=O + [CH2][N+](=O)[O-]	87.3
methoxy	COCNCC=O	[CH2]OC + [NH]CC=O	85.0
ethynyl	C#CCNCC=O	C#C[CH2] + [NH]CC=O	71.0
fluoro	O=CCNCF	[NH]CC=O + [CH2]F	92.1
aminomethyl	NCCNCC=O	[CH2]CN + [NH]CC=O	84.0

substituent	molecule	product	bond dissociation enthalpy (kcal/mol)
2-oxopropyl	CC(=O)CCC(C)O	[CH2]CC(C)=O + C[CH]O	87.2
dimethylamino	CC(O)CN(C)C	C[CH]O + [CH2]N(C)C	80.6
tert-butyl	CC(O)CC(C)(C)C	C[CH]O + [CH2]C(C)(C)C	84.5
H	2-propanol (CC(C)O)	[CH3] + C[CH]O	86.8
ethynyl	C#CCC(C)O	C#C[CH2] + C[CH]O	77.0